# Enthalpies of isomers, calculated (isolated molecules, 298.15 K)

## C10H15F3O4S (±0.8 kcal/mol)

| isomer | relative enthalpy (kcal/mol) |
| --- | --- |
| CS(=O)(=O)[C@]1(OC(F)(F)F)CO[C@H]2CCCC[C@H]21 | 0.0 |
| C[C@H]1O[C@H]2COC[C@@]2(C(F)(F)F)C[C@@H]1S(C)(=O)=O | 2.4 |

## C11H20BBrN2O5 (±0.3 kcal/mol)

| isomer | relative enthalpy (kcal/mol) |
| --- | --- |
| C[C@H](CC=O)[C@@]1(Br)CC[C@]1(N/C=N/OCCO)B(O)O | 4.9 |
| C[C@H](CC=O)[C@]1(Br)CC[C@@]1(N/C=N\OCCO)B(O)O | 0.6 |
| C[C@H](CC=O)[C@]1(Br)CC[C@@]1(N/C=N/OCCO)B(O)O | 3.5 |
| C[C@H](CC=O)[C@@]1(Br)CC[C@]1(N/C=N\OCCO)B(O)O | 0.0 |

## C12H13NO2 (±0.2 kcal/mol)

| isomer | relative enthalpy (kcal/mol) |
| --- | --- |
| CC(=O)C/C=N/C(=O)Cc1ccccc1 | 1.1 |
| CC(=O)C/C=N\C(=O)Cc1ccccc1 | 0.0 |

## C19H28N4O (±0.3 kcal/mol)

| isomer | relative enthalpy (kcal/mol) |
| --- | --- |
| CC(=O)Cc1ncc(CN)nc1C#C[C@H]1CC[C@@H](C(C)C)CNC1 | 1.6 |
| CC(=O)Cc1ncc(CN)nc1C#C[C@H]1CC[C@H](C(C)C)CNC1 | 0.0 |